Geometry (computed, isolated molecules, Å, at the energy minimum)

26
C12H11F3
C -2.21 -3.95 0.20
H -0.78 1.89 -0.04
C -0.82 -0.73 -0.23
H 2.10 4.35 0.26
F -2.24 -3.55 1.47
C 0.22 1.48 0.04
H -1.77 -0.22 -0.09
C 0.02 4.49 0.35
F -1.19 -4.80 0.08
H 3.75 -0.02 0.29
C 1.17 3.80 0.27
H -0.94 4.00 0.37
C 0.38 0.10 -0.04
H 1.81 -1.51 0.03
H 3.44 2.43 0.38
C 1.31 2.34 0.19
H 0.03 5.56 0.40
C -0.83 -2.02 -0.57
H -2.15 -3.23 -1.76
C 1.67 -0.44 0.06
H 0.09 -2.56 -0.74
H -2.97 -2.16 -0.61
C 2.59 1.78 0.27
C 2.76 0.40 0.21
F -3.33 -4.65 -0.02
C -2.10 -2.80 -0.76

Structure: C=Cc1cccc(/C=C/CC(F)(F)F)c1